Computed tautomers (isolated molecules, 298.15 K, from a machine-learned potential, ±0.02 eV)

tautomer A: tautomer B, ΔH (A to B) (eV), ΔG (A to B) (eV), B at equilibrium (%)
NC(O)C(=O)OCC1CC1: NC(O)=C(O)OCC1CC1, 1.108, 1.097, <1
NC(O)C(=O)OCC1CC1: NC(=O)C(O)OCC1CC1, -0.089, -0.092, 97
NC(O)C(=O)OCC1CC1: N=C(O)C(O)OCC1CC1, 0.518, 0.529, <1
CC(=O)CC#CCNC(C)=O: C=C(O)NCC#CC=C(C)O, 1.172, 1.258, <1
CC(=O)CC#CCNC(C)=O: C=C(O)CC#CCN=C(C)O, 1.023, 1.092, <1
CC(=O)CC#CCNC(C)=O: C=C(O)CC#CCNC(=C)O, 1.488, 1.603, <1
CC(=O)CC#CCNC(C)=O: CC(=O)NCC#CC=C(C)O, 0.103, 0.134, <1
N#CCCC(=O)CCO: N#CCCC(O)=CCO, 0.387, 0.416, <1
N#CCCC(=O)CCO: N#CCC=C(O)CCO, 0.427, 0.446, <1
CSN1CC(Cl)CC1=O: CSN1CC(Cl)C=C1O, 0.894, 0.900, <1
CC(=O)c1ccccc1Br: C=C(O)c1ccccc1Br, 0.466, 0.467, <1
NC(=O)CC(=O)O: N=C(O)C=C(O)O, 1.004, 1.061, <1
NC(=O)CC(=O)O: N=C(O)CC(=O)O, 0.552, 0.561, <1
NC(=O)CC(=O)O: NC(O)=CC(=O)O, 0.260, 0.309, <1
NC(=O)CC(=O)O: NC(=O)C=C(O)O, 0.355, 0.364, <1
NCCNC(=O)CC(F)(F)F: NCCNC(O)=CC(F)(F)F, 0.935, 0.943, <1
NCCNC(=O)CC(F)(F)F: NCCN=C(O)CC(F)(F)F, 0.467, 0.506, <1
CC(=O)Oc1cncc(CO)c1: C=C(O)Oc1cncc(CO)c1, 1.130, 1.161, <1
ON=C(CCF)c1ccco1: O=NC(CCF)c1ccco1, 0.827, 0.797, <1
CS(=O)CC=C=O: CS(=O)CC#CO, 1.310, 1.270, <1
O=C(C=COC(F)(F)F)CC1CO1: OC(C=COC(F)(F)F)=CC1CO1, 0.185, 0.201, <1
CC(=O)OC(C)N(C)C: C=C(O)OC(C)N(C)C, 1.143, 1.226, <1